# Conformers (calculated, gas phase, atoms numbered as in the SMILES, hydrogens last, machine-learned potential, ±0.1 kcal/mol)

## CS[C@H]1CCCC[C@@H](C(=O)[C@]23COS[C@H]2[C@H](Cl)CC[C@@H]3S)NC1

conformer: shape, ΔE (kcal/mol)
1: C1-S2-C3-C4 73°; C7-C8-C9-O10 73°; C8-C9-C11-C12 51°; C19-C20-S21-H46 108°; C9 on C11 axial; C12 on C11 equatorial; S14 on C15 axial; Cl17 on C16 axial; S21 on C20 equatorial, 0.00
2: C1-S2-C3-C4 174°; C7-C8-C9-O10 75°; C8-C9-C11-C12 50°; C19-C20-S21-H46 110°; C9 on C11 axial; C12 on C11 equatorial; S14 on C15 axial; Cl17 on C16 axial; S21 on C20 equatorial, 0.27
3: C1-S2-C3-C4 164°; C7-C8-C9-O10 19°; C8-C9-C11-C12 -1°; C19-C20-S21-H46 -53°; hydrogen bond N22-H···O13 2.22 Å, 1.93
4: C1-S2-C3-C4 69°; C7-C8-C9-O10 77°; C8-C9-C11-C12 123°; C19-C20-S21-H46 -67°; C9 on C11 equatorial; C12 on C11 axial; S14 on C15 equatorial; Cl17 on C16 equatorial; S21 on C20 axial, 4.18
5: C1-S2-C3-C4 -65°; C7-C8-C9-O10 -82°; C8-C9-C11-C12 -51°; C19-C20-S21-H46 -88°; C9 on C11 equatorial; C12 on C11 axial; S14 on C15 equatorial; Cl17 on C16 equatorial; S21 on C20 axial, 4.40

## CS[C@H]1CCCC[C@@H]1C#Cc1cc[nH]n1

1: C1-S2-C3-C4 145°; S2 on C3 equatorial; C9 on C8 equatorial, 0.00
2: C1-S2-C3-C4 161°; S2 on C3 axial; C9 on C8 axial, 0.28
3: C1-S2-C3-C4 74°; S2 on C3 axial; C9 on C8 axial, 0.58
4: C1-S2-C3-C4 -77°; S2 on C3 equatorial; C9 on C8 equatorial, 1.22
5: C1-S2-C3-C4 70°; S2 on C3 equatorial; C9 on C8 equatorial, 1.38